# Bond lengths and angles, calculated (gas phase, atoms numbered as in the SMILES, hydrogens last)

## C#C[C@@H]1CCC[C@@H](C#N)O1

bond: length (Å)
C1#C2: 1.204
C2-C3: 1.459
C3-C4: 1.525
C4-C5: 1.524
C5-C6: 1.523
C6-C7: 1.526
C7-C8: 1.483
C8#N9: 1.156
C7-O10: 1.412
O10-C3: 1.432

angle: value (degrees)
C1-C2-C3: 177.8
C2-C3-C4: 112.0
C2-C3-O10: 107.1
C4-C3-O10: 110.9
C3-C4-C5: 110.0
C4-C5-C6: 109.7
C5-C6-C7: 110.2
C6-C7-C8: 110.4
C6-C7-O10: 112.0
C8-C7-O10: 110.7
C7-C8-N9: 178.1
C7-O10-C3: 112.9

## C#C[C@@H]1CCC[C@H](C#N)O1

bond: length (Å)
C1#C2: 1.204
C2-C3: 1.459
C3-C4: 1.525
C4-C5: 1.524
C5-C6: 1.524
C6-C7: 1.525
C7-C8: 1.468
C8#N9: 1.155
C7-O10: 1.415
O10-C3: 1.428

angle: value (degrees)
C1-C2-C3: 177.8
C2-C3-C4: 112.1
C2-C3-O10: 107.6
C4-C3-O10: 110.8
C3-C4-C5: 109.9
C4-C5-C6: 110.2
C5-C6-C7: 109.0
C6-C7-C8: 111.3
C6-C7-O10: 111.7
C8-C7-O10: 107.1
C7-C8-N9: 177.2
C7-O10-C3: 110.9

## C#C[C@@H]1CCC[C@@H](C(=O)O)O1

bond: length (Å)
C1#C2: 1.204
C2-C3: 1.461
C3-C4: 1.525
C4-C5: 1.523
C5-C6: 1.523
C6-C7: 1.529
C7-C8: 1.523
C8=O9: 1.200
C8-O10: 1.350
C7-O11: 1.406
O11-C3: 1.433

angle: value (degrees)
C1-C2-C3: 177.6
C2-C3-C4: 111.6
C2-C3-O11: 107.0
C4-C3-O11: 111.3
C3-C4-C5: 109.7
C4-C5-C6: 109.3
C5-C6-C7: 110.3
C6-C7-C8: 111.6
C6-C7-O11: 112.4
C8-C7-O11: 111.9
C7-C8-O9: 126.7
C7-C8-O10: 110.4
O9-C8-O10: 122.8
C7-O11-C3: 114.5

## C#C[C@@H]1CCC[C@H](C(=O)O)O1

bond: length (Å)
C1#C2: 1.204
C2-C3: 1.460
C3-C4: 1.525
C4-C5: 1.524
C5-C6: 1.524
C6-C7: 1.520
C7-C8: 1.521
C8=O9: 1.199
C8-O10: 1.336
C7-O11: 1.422
O11-C3: 1.428

angle: value (degrees)
C1-C2-C3: 178.3
C2-C3-C4: 112.3
C2-C3-O11: 107.6
C4-C3-O11: 110.5
C3-C4-C5: 110.0
C4-C5-C6: 110.2
C5-C6-C7: 109.4
C6-C7-C8: 111.4
C6-C7-O11: 111.4
C8-C7-O11: 107.8
C7-C8-O9: 121.7
C7-C8-O10: 115.6
O9-C8-O10: 122.7
C7-O11-C3: 112.3

## C#C[C@@H]1CCC[C@H](C(C)(C)C)O1

bond: length (Å)
C1#C2: 1.205
C2-C3: 1.462
C3-C4: 1.525
C4-C5: 1.522
C5-C6: 1.526
C6-C7: 1.523
C7-C8: 1.535
C8-C9: 1.527
C8-C10: 1.528
C8-C11: 1.529
C7-O12: 1.426
O12-C3: 1.418

angle: value (degrees)
C1-C2-C3: 178.0
C2-C3-C4: 111.9
C2-C3-O12: 107.9
C4-C3-O12: 110.9
C3-C4-C5: 109.3
C4-C5-C6: 110.3
C5-C6-C7: 110.1
C6-C7-C8: 116.1
C6-C7-O12: 109.8
C8-C7-O12: 107.2
C7-C8-C9: 111.3
C7-C8-C10: 109.4
C7-C8-C11: 108.4
C9-C8-C10: 109.7

## C#C[C@@H]1CCC[C@@H](C(C)C)O1

bond: length (Å)
C1#C2: 1.205
C2-C3: 1.463
C3-C4: 1.526
C4-C5: 1.523
C5-C6: 1.525
C6-C7: 1.526
C7-C8: 1.534
C8-C9: 1.526
C8-C10: 1.524
C7-O11: 1.432
O11-C3: 1.421

angle: value (degrees)
C1-C2-C3: 177.6
C2-C3-C4: 111.5
C2-C3-O11: 107.5
C4-C3-O11: 111.3
C3-C4-C5: 109.9
C4-C5-C6: 109.5
C5-C6-C7: 111.3
C6-C7-C8: 115.0
C6-C7-O11: 109.5
C8-C7-O11: 112.2
C7-C8-C9: 110.5
C7-C8-C10: 110.2
C9-C8-C10: 110.3
C7-O11-C3: 113.6